Calculated electron affinities of radicals (isolated molecules, 298.15 K, ±0.02 eV):

radical: anion, electron affinity (eV)
O=[N+]([O-])c1ccnc([S])c1: O=[N+]([O-])c1ccnc([S-])c1, 3.190